**Tautomeric equilibria (computed, gas phase, 298.15 K, machine-learned potential, ±0.02 eV)**

{"tautomer_a": "Cc1cc(C(=N)O)cc(C(=O)O)c1", "tautomer_b": "Cc1cc(C(N)=O)cc(C(=O)O)c1", "delta_h_a_to_b_ev": -0.509, "delta_g_a_to_b_ev": -0.525, "b_at_equilibrium": ">99"}
{"tautomer_a": "COCN=C(O)C(N)Cl", "tautomer_b": "COCNC(=O)C(N)Cl", "delta_h_a_to_b_ev": -0.556, "delta_g_a_to_b_ev": -0.553, "b_at_equilibrium": ">99"}
{"tautomer_a": "COCNC(O)=C(N)Cl", "tautomer_b": "COCNC(=O)C(N)Cl", "delta_h_a_to_b_ev": -1.180, "delta_g_a_to_b_ev": -1.183, "b_at_equilibrium": ">99"}
{"tautomer_a": "COCNC(O)C(=N)Cl", "tautomer_b": "COCNC(=O)C(N)Cl", "delta_h_a_to_b_ev": -0.906, "delta_g_a_to_b_ev": -0.909, "b_at_equilibrium": ">99"}
{"tautomer_a": "OC=CC=C(O)c1ccncc1", "tautomer_b": "O=CCCC(=O)c1ccncc1", "delta_h_a_to_b_ev": -0.560, "delta_g_a_to_b_ev": -0.577, "b_at_equilibrium": ">99"}
{"tautomer_a": "O=CC=CC(=O)C1C=CNC=C1", "tautomer_b": "O=CCCC(=O)c1ccncc1", "delta_h_a_to_b_ev": -1.343, "delta_g_a_to_b_ev": -1.325, "b_at_equilibrium": ">99"}
{"tautomer_a": "O=C(CC=CO)c1ccncc1", "tautomer_b": "O=CCCC(=O)c1ccncc1", "delta_h_a_to_b_ev": -0.321, "delta_g_a_to_b_ev": -0.351, "b_at_equilibrium": ">99"}
{"tautomer_a": "O=CCC=C(O)c1ccncc1", "tautomer_b": "O=CCCC(=O)c1ccncc1", "delta_h_a_to_b_ev": -0.372, "delta_g_a_to_b_ev": -0.393, "b_at_equilibrium": ">99"}
{"tautomer_a": "CC#C[SiH2]C=CO", "tautomer_b": "CC#C[SiH2]CC=O", "delta_h_a_to_b_ev": -0.251, "delta_g_a_to_b_ev": -0.285, "b_at_equilibrium": ">99"}
{"tautomer_a": "COC(=O)C1CCCC1=C(C)O", "tautomer_b": "COC(=O)C1CCCC1C(C)=O", "delta_h_a_to_b_ev": -0.287, "delta_g_a_to_b_ev": -0.336, "b_at_equilibrium": ">99"}
{"tautomer_a": "COC(O)=C1CCCC1=C(C)O", "tautomer_b": "COC(=O)C1CCCC1C(C)=O", "delta_h_a_to_b_ev": -1.394, "delta_g_a_to_b_ev": -1.407, "b_at_equilibrium": ">99"}
{"tautomer_a": "C=C(O)C1CCCC1C(=O)OC", "tautomer_b": "COC(=O)C1CCCC1C(C)=O", "delta_h_a_to_b_ev": -0.458, "delta_g_a_to_b_ev": -0.504, "b_at_equilibrium": ">99"}
{"tautomer_a": "C=C(O)C1CCCC1=C(O)OC", "tautomer_b": "COC(=O)C1CCCC1C(C)=O", "delta_h_a_to_b_ev": -1.560, "delta_g_a_to_b_ev": -1.589, "b_at_equilibrium": ">99"}
{"tautomer_a": "C=C(O)C=C(O)C=CCS(C)(=O)=O", "tautomer_b": "CC(=O)CC(=O)C=CCS(C)(=O)=O", "delta_h_a_to_b_ev": -0.632, "delta_g_a_to_b_ev": -0.651, "b_at_equilibrium": ">99"}
{"tautomer_a": "C=C(O)CC(=O)C=CCS(C)(=O)=O", "tautomer_b": "CC(=O)CC(=O)C=CCS(C)(=O)=O", "delta_h_a_to_b_ev": -0.492, "delta_g_a_to_b_ev": -0.513, "b_at_equilibrium": ">99"}
{"tautomer_a": "CC(=O)C=C(O)C=CCS(C)(=O)=O", "tautomer_b": "CC(=O)CC(=O)C=CCS(C)(=O)=O", "delta_h_a_to_b_ev": 0.178, "delta_g_a_to_b_ev": 0.171, "b_at_equilibrium": "<1"}
{"tautomer_a": "CC(O)=CC(=O)C=CCS(C)(=O)=O", "tautomer_b": "CC(=O)CC(=O)C=CCS(C)(=O)=O", "delta_h_a_to_b_ev": 0.140, "delta_g_a_to_b_ev": 0.118, "b_at_equilibrium": 1}